Proton affinities (computed, gas phase, 298.15 K, ±0.5 kcal/mol):

CSC(N)C(=O)OCC(C)(C)C

ion formed	atom	proton affinity (kcal/mol)
CSC([NH3+])C(=O)OCC(C)(C)C	N	218.4
CSC(N)C(=[OH+])OCC(C)(C)C	O	210.0
C[SH+]C(N)C(=O)OCC(C)(C)C	S	203.9

CSC(N)C(=O)OCC(C)C

ion formed	atom	proton affinity (kcal/mol)
CSC([NH3+])C(=O)OCC(C)C	N	217.4
CSC(N)C(=[OH+])OCC(C)C	O	209.1
C[SH+]C(N)C(=O)OCC(C)C	S	203.6

CSC(N)C(=O)OCC1CC1

ion formed	atom	proton affinity (kcal/mol)
CSC([NH3+])C(=O)OCC1CC1	N	218.4
CSC(N)C(=[OH+])OCC1CC1	O	210.2

CSC(N)C(=O)OCC=O

ion formed	atom	proton affinity (kcal/mol)
CSC([NH3+])C(=O)OCC=O	N	216.7
C[SH+]C(N)C(=O)OCC=O	S	208.6
CSC(N)C(=[OH+])OCC=O	O	205.6